**Conformers (calculated, isolated molecules, atoms numbered as in the SMILES, hydrogens last, ±0.1 kcal/mol)**

CCO/C=C/c1ccncc1

{"conformer": "1", "shape": "C1-C2-O3-C4 -179°; C2-O3-C4-C5 -1°; C4-C5-C6-C7 165°", "energy_above_the_lowest_kcal_per_mol": 0.00}
{"conformer": "2", "shape": "C1-C2-O3-C4 -82°; C2-O3-C4-C5 0°; C4-C5-C6-C7 -164°", "energy_above_the_lowest_kcal_per_mol": 1.33}
{"conformer": "3", "shape": "C1-C2-O3-C4 -172°; C2-O3-C4-C5 -164°; C4-C5-C6-C7 18°", "energy_above_the_lowest_kcal_per_mol": 1.84}
{"conformer": "4", "shape": "C1-C2-O3-C4 77°; C2-O3-C4-C5 -165°; C4-C5-C6-C7 -163°", "energy_above_the_lowest_kcal_per_mol": 1.93}

CCO/C=C\c1ccncc1

{"conformer": "1", "shape": "C1-C2-O3-C4 -179°; C2-O3-C4-C5 -178°; C4-C5-C6-C7 180°", "energy_above_the_lowest_kcal_per_mol": 0.00}
{"conformer": "2", "shape": "C1-C2-O3-C4 79°; C2-O3-C4-C5 -169°; C4-C5-C6-C7 178°", "energy_above_the_lowest_kcal_per_mol": 0.30}
{"conformer": "3", "shape": "C1-C2-O3-C4 78°; C2-O3-C4-C5 -173°; C4-C5-C6-C7 179°", "energy_above_the_lowest_kcal_per_mol": 0.31}

CN(C)/C=C/OCCCl

{"conformer": "1", "shape": "C1-N2-C4-C5 6°; C4-C5-O6-C7 5°; C5-O6-C7-C8 178°; O6-C7-C8-Cl9 -179°", "energy_above_the_lowest_kcal_per_mol": 0.00}
{"conformer": "2", "shape": "C1-N2-C4-C5 -8°; C4-C5-O6-C7 -140°; C5-O6-C7-C8 77°; O6-C7-C8-Cl9 -179°", "energy_above_the_lowest_kcal_per_mol": 0.60}
{"conformer": "3", "shape": "C1-N2-C4-C5 139°; C4-C5-O6-C7 -133°; C5-O6-C7-C8 76°; O6-C7-C8-Cl9 179°", "energy_above_the_lowest_kcal_per_mol": 0.72}
{"conformer": "4", "shape": "C1-N2-C4-C5 -5°; C4-C5-O6-C7 -3°; C5-O6-C7-C8 -179°; O6-C7-C8-Cl9 -69°", "energy_above_the_lowest_kcal_per_mol": 0.72}
{"conformer": "5", "shape": "C1-N2-C4-C5 7°; C4-C5-O6-C7 -122°; C5-O6-C7-C8 69°; O6-C7-C8-Cl9 63°", "energy_above_the_lowest_kcal_per_mol": 1.10}

CN(C)/C=C\OCCCl

{"conformer": "1", "shape": "C1-N2-C4-C5 21°; C4-C5-O6-C7 -147°; C5-O6-C7-C8 73°; O6-C7-C8-Cl9 66°", "energy_above_the_lowest_kcal_per_mol": 0.00}
{"conformer": "2", "shape": "C1-N2-C4-C5 22°; C4-C5-O6-C7 -143°; C5-O6-C7-C8 -179°; O6-C7-C8-Cl9 -68°", "energy_above_the_lowest_kcal_per_mol": 0.24}
{"conformer": "3", "shape": "C1-N2-C4-C5 34°; C4-C5-O6-C7 155°; C5-O6-C7-C8 -78°; O6-C7-C8-Cl9 180°", "energy_above_the_lowest_kcal_per_mol": 0.41}
{"conformer": "4", "shape": "C1-N2-C4-C5 22°; C4-C5-O6-C7 151°; C5-O6-C7-C8 -77°; O6-C7-C8-Cl9 -180°", "energy_above_the_lowest_kcal_per_mol": 0.46}
{"conformer": "5", "shape": "C1-N2-C4-C5 138°; C4-C5-O6-C7 -9°; C5-O6-C7-C8 -73°; O6-C7-C8-Cl9 -179°", "energy_above_the_lowest_kcal_per_mol": 1.45}